# Electron affinities of radicals, calculated (gas phase, 298.15 K, machine-learned potential, ±0.5 kcal/mol)

radical                                 anion                                    electron affinity (kcal/mol)
[O]CC(Br)C1CO1                          [O-]CC(Br)C1CO1                          59.9
[NH]Cc1ccc(C(=O)O)cc1Cl                 [NH-]Cc1ccc(C(=O)O)cc1Cl                 34.3
NCc1ccc(C([O])=O)cc1Cl                  NCc1ccc(C(=O)[O-])cc1Cl                  89.4
O=C1[CH]C(C2CC2)CCN1O                   O=C1[CH-]C(C2CC2)CCN1O                   43.3
[O]N1CCC(C2CC2)CC1=O                    O=C1CC(C2CC2)CCN1[O-]                    35.0
CO[CH]C(=O)N1CCCC1(NC(C)=O)S(C)(=O)=O   CO[CH-]C(=O)N1CCCC1(NC(C)=O)S(C)(=O)=O   52.0
COCC(=O)N1CCCC1([N]C(C)=O)S(C)(=O)=O    COCC(=O)N1CCCC1([N-]C(C)=O)S(C)(=O)=O    81.6
[CH2]C(=O)NC1(S(C)(=O)=O)CCCN1C(=O)COC  [CH2-]C(=O)NC1(S(C)(=O)=O)CCCN1C(=O)COC  51.1
[CH2]S(=O)(=O)C1(NC(C)=O)CCCN1C(=O)COC  [CH2-]S(=O)(=O)C1(NC(C)=O)CCCN1C(=O)COC  61.9
[CH2]C(=O)NC1CCN(F)C(=O)C1              [CH2-]C(=O)NC1CCN(F)C(=O)C1              46.4
CC(=O)[N]C1CCN(F)C(=O)C1                CC(=O)[N-]C1CCN(F)C(=O)C1                76.4
CC(=O)NC1[CH]C(=O)N(F)CC1               CC(=O)NC1[CH-]C(=O)N(F)CC1               56.0
N#C[C]1OC1CCO                           N#C[C-]1OC1CCO                           50.9
N#CC1OC1CC[O]                           N#CC1OC1CC[O-]                           57.8